Conformers, computed (isolated molecules, atoms numbered as in the SMILES, hydrogens last, ±0.1 kcal/mol):

CCN(C=O)Cc1ccc([N+](=O)[O-])cc1:

conformer: shape | energy above the lowest (kcal/mol)
1: C1-C2-N3-C4 113°; C2-N3-C4-O5 174°; C2-N3-C6-C7 -73°; N3-C6-C7-C8 -61°; C9-C10-N11-O12 -179° | 0.00
2: C1-C2-N3-C4 111°; C2-N3-C4-O5 175°; C2-N3-C6-C7 -78°; N3-C6-C7-C8 -68°; C9-C10-N11-O12 179° | 0.00
3: C1-C2-N3-C4 -113°; C2-N3-C4-O5 179°; C2-N3-C6-C7 -88°; N3-C6-C7-C8 -54°; C9-C10-N11-O12 0° | 0.20

CCN(C=O)Cc1ccncc1:

1: C1-C2-N3-C4 -114°; C2-N3-C4-O5 -174°; C2-N3-C6-C7 72°; N3-C6-C7-C8 61° | 0.00
2: C1-C2-N3-C4 -118°; C2-N3-C4-O5 -174°; C2-N3-C6-C7 68°; N3-C6-C7-C8 57° | 0.01
3: C1-C2-N3-C4 -109°; C2-N3-C4-O5 178°; C2-N3-C6-C7 -86°; N3-C6-C7-C8 -49° | 0.21
4: C1-C2-N3-C4 -103°; C2-N3-C4-O5 176°; C2-N3-C6-C7 -83°; N3-C6-C7-C8 -55° | 0.23
5: C1-C2-N3-C4 -82°; C2-N3-C4-O5 1°; C2-N3-C6-C7 -67°; N3-C6-C7-C8 -61° | 0.93

CN(C)CN(C=O)CC(F)F:

1: C1-N2-C4-N5 167°; N2-C4-N5-C6 113°; C4-N5-C6-O7 179°; C4-N5-C8-C9 -98°; N5-C8-C9-F10 62° | 0.00
2: C1-N2-C4-N5 168°; N2-C4-N5-C6 109°; C4-N5-C6-O7 -1°; C4-N5-C8-C9 84°; N5-C8-C9-F10 178° | 1.04
3: C1-N2-C4-N5 65°; N2-C4-N5-C6 -94°; C4-N5-C6-O7 -177°; C4-N5-C8-C9 98°; N5-C8-C9-F10 -180° | 1.25
4: C1-N2-C4-N5 70°; N2-C4-N5-C6 -126°; C4-N5-C6-O7 -172°; C4-N5-C8-C9 -123°; N5-C8-C9-F10 62° | 1.65
5: C1-N2-C4-N5 69°; N2-C4-N5-C6 -115°; C4-N5-C6-O7 -176°; C4-N5-C8-C9 -82°; N5-C8-C9-F10 -176° | 1.71

CN(C)CN(C=O)CC1CCC1:

1: C1-N2-C4-N5 170°; N2-C4-N5-C6 116°; C4-N5-C6-O7 178°; C4-N5-C8-C9 91°; N5-C8-C9-C10 173° | 0.00
2: C1-N2-C4-N5 69°; N2-C4-N5-C6 -111°; C4-N5-C6-O7 180°; C4-N5-C8-C9 81°; N5-C8-C9-C10 173° | 0.01
3: C1-N2-C4-N5 169°; N2-C4-N5-C6 114°; C4-N5-C6-O7 179°; C4-N5-C8-C9 -90°; N5-C8-C9-C10 73° | 0.05
4: C1-N2-C4-N5 70°; N2-C4-N5-C6 -113°; C4-N5-C6-O7 -1°; C4-N5-C8-C9 75°; N5-C8-C9-C10 67° | 0.58
5: C1-N2-C4-N5 -68°; N2-C4-N5-C6 109°; C4-N5-C6-O7 -3°; C4-N5-C8-C9 87°; N5-C8-C9-C10 174° | 0.63

CN(C)CN(C=O)C[C@H]1CO1:

1: C1-N2-C4-N5 69°; N2-C4-N5-C6 -112°; C4-N5-C6-O7 -178°; C4-N5-C8-C9 87°; N5-C8-C9-C10 -145° | 0.00
2: C1-N2-C4-N5 167°; N2-C4-N5-C6 111°; C4-N5-C6-O7 -178°; C4-N5-C8-C9 93°; N5-C8-C9-C10 93° | 0.76
3: C1-N2-C4-N5 67°; N2-C4-N5-C6 -117°; C4-N5-C6-O7 -179°; C4-N5-C8-C9 -107°; N5-C8-C9-C10 94° | 1.37
4: C1-N2-C4-N5 169°; N2-C4-N5-C6 116°; C4-N5-C6-O7 179°; C4-N5-C8-C9 -79°; N5-C8-C9-C10 95° | 1.56
5: C1-N2-C4-N5 65°; N2-C4-N5-C6 68°; C4-N5-C6-O7 179°; C4-N5-C8-C9 -85°; N5-C8-C9-C10 -27° | 1.89

CN(C)CN(C=O)CC=O:

1: C1-N2-C4-N5 70°; N2-C4-N5-C6 -120°; C4-N5-C6-O7 -177°; C4-N5-C8-C9 76°; N5-C8-C9-O10 -3° | 0.00
2: C1-N2-C4-N5 76°; N2-C4-N5-C6 -110°; C4-N5-C6-O7 176°; C4-N5-C8-C9 -73°; N5-C8-C9-O10 148° | 0.48
3: C1-N2-C4-N5 159°; N2-C4-N5-C6 111°; C4-N5-C6-O7 0°; C4-N5-C8-C9 68°; N5-C8-C9-O10 -147° | 1.18
4: C1-N2-C4-N5 69°; N2-C4-N5-C6 -111°; C4-N5-C6-O7 179°; C4-N5-C8-C9 85°; N5-C8-C9-O10 -146° | 1.39
5: C1-N2-C4-N5 65°; N2-C4-N5-C6 -100°; C4-N5-C6-O7 -172°; C4-N5-C8-C9 78°; N5-C8-C9-O10 -5° | 1.70